Calculated positions (Å), a relaxed molecule. Atoms in the order of the SMILES, hydrogens last

CSC[C@@H](F)CC#N

Positions:
C1 2.098 0.498 1.384
S2 0.393 0.014 1.719
C3 -0.477 0.879 0.398
C4 -0.391 0.250 -0.979
F5 0.921 0.301 -1.432
C6 -0.813 -1.211 -1.033
C7 -2.224 -1.356 -0.683
N8 -3.341 -1.425 -0.394
H9 2.173 1.580 1.310
H10 2.679 0.162 2.239
H11 2.476 0.035 0.479
H12 -1.525 0.908 0.698
H13 -0.118 1.907 0.343
H14 -0.990 0.838 -1.677
H15 -0.651 -1.595 -2.038
H16 -0.209 -1.784 -0.331